Computed conformers (gas phase, atoms numbered as in the SMILES, hydrogens last, from a machine-learned potential, ±0.1 kcal/mol)

**CS(=O)(=O)C/C(O)=C/C=O**

conformer,shape,relative energy (kcal/mol)
1,C1-S2-C5-C6 60°; S2-C5-C6-O7 -88°; C5-C6-O7-H16 179°; C6-C8-C9-O10 -1°; hydrogen bond O7-H···O10 1.65 Å,0.00
2,C1-S2-C5-C6 -67°; S2-C5-C6-O7 -86°; C5-C6-O7-H16 179°; C6-C8-C9-O10 1°; hydrogen bond O7-H···O10 1.67 Å,2.34
3,C1-S2-C5-C6 -180°; S2-C5-C6-O7 179°; C5-C6-O7-H16 -180°; C6-C8-C9-O10 0°; hydrogen bond O7-H···O10 1.65 Å,3.09
4,C1-S2-C5-C6 62°; S2-C5-C6-O7 56°; C5-C6-O7-H16 -21°; C6-C8-C9-O10 -180°; hydrogen bond O7-H···O4 1.88 Å,5.99

**CS(=O)(=O)C/C(O)=C\C=O**

conformer,shape,relative energy (kcal/mol)
1,C1-S2-C5-C6 66°; S2-C5-C6-O7 64°; C5-C6-O7-H16 -26°; C6-C8-C9-O10 12°; hydrogen bond O7-H···O3 1.94 Å,0.00
2,C1-S2-C5-C6 61°; S2-C5-C6-O7 56°; C5-C6-O7-H16 -19°; C6-C8-C9-O10 179°; hydrogen bond O7-H···O3 1.89 Å,2.38
3,C1-S2-C5-C6 -175°; S2-C5-C6-O7 54°; C5-C6-O7-H16 -17°; C6-C8-C9-O10 -4°; hydrogen bond O7-H···O3 1.90 Å,2.46
4,C1-S2-C5-C6 -173°; S2-C5-C6-O7 60°; C5-C6-O7-H16 -24°; C6-C8-C9-O10 -179°; hydrogen bond O7-H···O3 1.91 Å,4.78
5,C1-S2-C5-C6 -60°; S2-C5-C6-O7 92°; C5-C6-O7-H16 -180°; C6-C8-C9-O10 -179°,4.86

**CCC(=O)CC(F)F**

conformer,shape,relative energy (kcal/mol)
1,C1-C2-C3-O4 -3°; C2-C3-C5-C6 142°; C3-C5-C6-F7 -69°,0.00
2,C1-C2-C3-O4 0°; C2-C3-C5-C6 118°; C3-C5-C6-F7 -65°,0.02
3,C1-C2-C3-O4 104°; C2-C3-C5-C6 133°; C3-C5-C6-F7 -68°,1.07
4,C1-C2-C3-O4 -120°; C2-C3-C5-C6 148°; C3-C5-C6-F7 -71°,1.23
5,C1-C2-C3-O4 -6°; C2-C3-C5-C6 50°; C3-C5-C6-F7 -71°,1.62